Molecules relaxed and distorted, calculated positions (Å). Atoms in the order of the SMILES, hydrogens last

OB(O)c1cccc(Br)c1

3.819 eV higher:
atom x y z
O1 -1.088 -0.307 2.652
B2 -1.120 -0.707 1.402
O3 -1.892 -1.954 1.102
C4 -0.192 -0.250 0.278
C5 0.546 1.061 0.595
C6 1.469 1.622 -0.319
C7 1.423 1.213 -1.634
C8 0.598 -0.071 -1.928
Br9 0.661 -0.515 -3.798
C10 -0.104 -0.654 -0.886
H11 -1.717 -0.809 3.393
H12 -2.406 -2.273 1.655
H13 0.593 1.334 1.600
H14 1.935 2.451 -0.056
H15 2.054 1.600 -2.425
H16 -0.811 -1.372 -1.349

Relaxed:
atom x y z
O1 -1.061 -0.309 2.648
B2 -1.094 -0.818 1.380
O3 -1.857 -1.884 0.999
C4 -0.202 -0.135 0.298
C5 0.594 0.971 0.612
C6 1.386 1.577 -0.355
C7 1.400 1.087 -1.658
C8 0.610 -0.012 -1.968
Br9 0.623 -0.682 -3.738
C10 -0.186 -0.625 -1.013
H11 -1.624 -0.751 3.283
H12 -2.389 -2.279 1.690
H13 0.588 1.355 1.622
H14 1.998 2.431 -0.103
H15 2.011 1.550 -2.419
H16 -0.793 -1.478 -1.280

FC[C@H]1CC[C@@H](Oc2ccccc2)C1

5.419 eV higher:
atom x y z
F1 -3.235 -0.615 0.786
C2 -2.348 0.211 1.382
C3 -2.115 1.435 0.602
C4 -1.007 2.321 1.365
C5 0.244 2.769 0.378
C6 0.299 1.390 -0.555
O7 0.879 0.495 0.253
C8 1.322 -0.879 -0.212
C9 1.832 -1.653 0.749
C10 2.287 -2.963 0.333
C11 2.100 -3.386 -0.971
C12 1.486 -2.519 -1.933
C13 1.056 -1.036 -1.430
C14 -1.311 0.884 -0.775
H15 -2.852 0.574 2.303
H16 -1.523 -0.555 1.567
H17 -3.005 1.949 0.347
H18 -1.617 3.127 1.753
H19 -0.509 1.758 2.085
H20 -0.219 3.457 -0.378
H21 1.059 2.935 0.773
H22 0.662 1.624 -1.539
H23 1.878 -1.381 1.813
H24 2.690 -3.543 1.016
H25 2.573 -4.305 -1.410
H26 1.394 -2.619 -3.093
H27 0.547 -0.459 -2.220
H28 -1.767 1.326 -1.669
H29 -1.443 -0.250 -1.022

Relaxed:
atom x y z
F1 -3.265 -0.641 0.765
C2 -2.344 0.178 1.410
C3 -1.991 1.354 0.534
C4 -1.026 2.307 1.277
C5 0.073 2.629 0.262
C6 0.199 1.345 -0.537
O7 0.881 0.422 0.315
C8 1.260 -0.781 -0.200
C9 1.840 -1.665 0.712
C10 2.279 -2.908 0.290
C11 2.147 -3.290 -1.044
C12 1.569 -2.408 -1.944
C13 1.120 -1.154 -1.535
C14 -1.253 0.924 -0.753
H15 -2.797 0.503 2.347
H16 -1.459 -0.424 1.623
H17 -2.918 1.869 0.278
H18 -1.528 3.196 1.651
H19 -0.586 1.793 2.134
H20 -0.251 3.423 -0.412
H21 1.017 2.923 0.715
H22 0.764 1.474 -1.462
H23 1.939 -1.353 1.741
H24 2.725 -3.585 1.005
H25 2.487 -4.262 -1.372
H26 1.456 -2.692 -2.982
H27 0.665 -0.492 -2.256
H28 -1.649 1.451 -1.621
H29 -1.353 -0.143 -0.946

O=C(O)CCSCc1ccc(C(F)(F)F)cc1

Relaxed:
atom x y z
O1 -2.794 -0.716 -0.886
C2 -2.737 -1.601 -1.702
O3 -3.805 -1.990 -2.421
C4 -1.523 -2.428 -2.018
C5 -0.221 -1.770 -1.595
S6 0.250 -0.357 -2.625
C7 -0.270 1.066 -1.614
C8 0.390 1.108 -0.269
C9 -0.343 0.821 0.881
C10 0.268 0.840 2.132
C11 1.617 1.148 2.233
C12 2.270 1.219 3.580
F13 3.560 0.864 3.531
F14 2.233 2.461 4.085
F15 1.672 0.422 4.473
C16 2.360 1.440 1.092
C17 1.748 1.415 -0.150
H18 -4.545 -1.440 -2.134
H19 -1.655 -3.379 -1.492
H20 -1.524 -2.658 -3.082
H21 -0.263 -1.446 -0.555
H22 0.590 -2.489 -1.683
H23 0.030 1.923 -2.217
H24 -1.351 1.070 -1.513
H25 -1.391 0.570 0.790
H26 -0.303 0.611 3.019
H27 3.411 1.676 1.179
H28 2.326 1.623 -1.041

7.345 eV higher:
atom x y z
O1 -2.864 -0.854 -0.887
C2 -2.648 -1.571 -1.657
O3 -3.758 -1.961 -2.405
C4 -1.560 -2.534 -2.016
C5 -0.143 -1.753 -1.601
S6 0.247 -0.465 -2.737
C7 -0.387 1.120 -1.466
C8 0.383 1.064 -0.209
C9 -0.372 0.908 0.878
C10 0.367 0.906 2.104
C11 1.619 1.236 2.178
C12 2.192 1.179 3.707
F13 3.666 0.864 3.329
F14 2.229 2.476 4.088
F15 1.766 0.383 4.538
C16 2.272 1.525 1.176
C17 1.790 1.329 -0.156
H18 -4.488 -1.413 -2.018
H19 -1.808 -3.292 -1.328
H20 -1.539 -2.572 -3.066
H21 -0.217 -1.446 -0.492
H22 0.583 -2.459 -1.755
H23 -0.033 1.883 -2.259
H24 -1.303 1.063 -1.602
H25 -1.283 0.658 0.698
H26 -0.285 0.652 3.058
H27 3.533 1.704 1.287
H28 2.255 1.618 -1.012

O=C[C@H](/C=C/O)c1ccc(Cl)cc1

Relaxed:
atom x y z
O1 1.789 0.649 2.812
C2 0.865 0.010 2.376
C3 0.837 -0.651 1.008
C4 2.105 -0.398 0.246
C5 2.149 -0.134 -1.059
O6 3.275 0.089 -1.786
C7 -0.424 -0.234 0.288
C8 -1.308 -1.179 -0.223
C9 -2.463 -0.789 -0.895
C10 -2.730 0.564 -1.047
Cl11 -4.165 1.061 -1.877
C12 -1.865 1.527 -0.543
C13 -0.715 1.122 0.121
H14 -0.052 -0.144 2.973
H15 0.742 -1.723 1.229
H16 3.024 -0.432 0.821
H17 1.266 -0.067 -1.677
H18 4.037 0.044 -1.201
H19 -1.095 -2.232 -0.102
H20 -3.146 -1.522 -1.298
H21 -2.093 2.575 -0.669
H22 -0.031 1.866 0.506

0.225 eV higher:
atom x y z
O1 1.789 0.649 2.812
C2 0.865 0.010 2.376
C3 0.829 -0.737 1.026
C4 2.105 -0.398 0.246
C5 2.149 -0.134 -1.059
O6 3.275 0.089 -1.786
C7 -0.424 -0.234 0.288
C8 -1.308 -1.179 -0.223
C9 -2.463 -0.789 -0.895
C10 -2.730 0.564 -1.047
Cl11 -4.165 1.061 -1.877
C12 -1.865 1.527 -0.543
C13 -0.715 1.122 0.121
H14 -0.052 -0.144 2.973
H15 0.742 -1.723 1.229
H16 3.024 -0.432 0.821
H17 1.266 -0.067 -1.677
H18 4.037 0.044 -1.201
H19 -1.095 -2.232 -0.102
H20 -3.146 -1.522 -1.298
H21 -2.093 2.575 -0.669
H22 -0.031 1.866 0.506